**Reaction energies, calculated (gas phase, 298.15 K, machine-learned potential, ±0.8 kcal/mol)**

| reaction | heat of reaction (kcal/mol) | Gibbs energy of reaction (kcal/mol) |
| --- | --- | --- |
| N#Cc1cccc(B(O)O)c1N + water (O) -> NC(=O)c1cccc(B(O)O)c1N | -15.4 | -3.7 |
| N#Cc1cccc(B(O)O)c1N + chlorine (ClCl) -> N#Cc1ccc(Cl)c(B(O)O)c1N + hydrogen chloride (Cl) | -24.6 | -24.1 |
| N#Cc1cccc(B(O)O)c1N + methane (C) -> hydrogen cyanide (C#N) + Cc1cccc(B(O)O)c1N | 11.3 | 11.1 |
| N#Cc1cccc(B(O)O)c1N + nitric acid (O[N+](=O)[O-]) -> N#Cc1cc([N+](=O)[O-])cc(B(O)O)c1N + water (O) | -29.3 | -28.0 |
| N#Cc1cccc(B(O)O)c1N + chlorine (ClCl) -> N#Cc1c(Cl)ccc(B(O)O)c1N + hydrogen chloride (Cl) | -26.5 | -26.4 |
| N#Cc1cccc(B(O)O)c1N + nitric acid (O[N+](=O)[O-]) -> N#Cc1ccc([N+](=O)[O-])c(B(O)O)c1N + water (O) | -26.3 | -24.9 |